Isomers, calculated (gas phase, 298.15 K):

**C6H9N5O2 (±2 kJ/mol)**

isomer,ΔH relative to the lowest isomer listed (kJ/mol)
COc1cc(CNC(N)=O)nnn1,180
COc1cc(NN)nc(/C=N\O)n1,298
O=C(N[C@H]1CCOC1)n1cnnn1,198
CNc1nnc(NC(C)=O)nc1O,79
COC(=O)[C@H](N)c1ncnc(N)n1,0
CNc1nncnc1NC(=O)OC,116
CN(C)c1nc(N)cc([N+](=O)[O-])n1,291
CC(=O)Nc1cnnc(CNO)n1,268
NCc1cncc([N+](=O)[O-])c1NN,442
CC(=O)NCc1nn[nH]c1/C=N\O,247
O=C(N[C@H]1CNCO1)n1ccnn1,171

**C19H28N2O2S (±1.4 kJ/mol)**

isomer,ΔH relative to the lowest isomer listed (kJ/mol)
Cc1cccc(/C=C\[C@H]2CCCCN2)c1S(=O)(=O)NC1CCCC1,0
Cc1cccc(/C=C/[C@H]2CCCCN2)c1S(=O)(=O)NC1CCCC1,6

**C8H16ClNO (±0.9 kJ/mol)**

isomer,ΔH relative to the lowest isomer listed (kJ/mol)
CO/C(CCCl)=N\CC(C)C,14
CO/C(CCCl)=N/CC(C)C,0